Bonds broken and formed, computed (isolated molecules, 298.15 K, bond dissociation enthalpies in kcal/mol, from a machine-learned potential, ±0.5 kcal/mol)

O=C(F)C=CCO + C → CC(=O)C=CCO + F
Broken: C-F in O=C(F)C=CCO 121.0, C-H in C 104.7
Formed: C-C in CC(=O)C=CCO 84.1, F-H in F 136.3
ΔH = 225.7 - 220.4 = 5.3 kcal/mol